**Geometry and vibrations, computed (isolated molecules, Å, at the energy minimum)**

**CSCOC(=O)NCCc1ccccc1, C11H15NO2S**

Vibrational wavenumbers, cm⁻¹: 12, 26, 32, 48, 54, 95, 114, 120, 166, 217, 249, 293, 330, 356, 402, 412, 438, 500, 517, 566, 598, 629, 675, 707, 714, 762, 764, 782, 788, 828, 862, 894, 930, 942, 969, 986, 990, 1006, 1018, 1020, 1040, 1050, 1074, 1108, 1152, 1173, 1200, 1208, 1235, 1282, 1298, 1329, 1335, 1360, 1365, 1376, 1381, 1423, 1460, 1471, 1483, 1488, 1491, 1494, 1505, 1534, 1632, 1654, 1790, 3047, 3057, 3069, 3094, 3104, 3127, 3145, 3164, 3165, 3168, 3172, 3185, 3195, 3207, 3644
Zero-point energy: 155.5 kcal/mol
Entropy at 298.15 K (vibrations below 60 cm^-1 counted as 60): 528.6 J/(mol K)
Rotational constants (GHz): 0.885, 0.320, 0.279

30
C11H15NO2S
C -0.96 1.29 -0.01
H 0.28 0.33 2.94
H -1.98 2.31 -1.61
H -2.60 -2.51 -2.54
H 0.80 -3.65 -1.44
H 0.62 2.79 2.57
H -0.32 -0.67 1.63
C -1.41 2.42 -0.69
H -1.12 -3.34 -3.02
C -1.12 3.69 -0.20
H 2.09 -1.02 1.96
C -1.54 -2.60 -2.35
C -0.23 1.41 1.16
O 1.29 -1.38 -1.88
C 1.75 -0.12 1.45
H 2.04 0.52 -0.54
H -1.46 4.57 -0.73
H 0.50 -4.27 0.21
C 1.40 -1.34 -0.68
O 1.06 -2.35 0.15
N 1.92 -0.30 0.02
C 0.31 0.19 1.86
C -0.38 3.82 0.97
H -1.04 -1.65 -2.49
H -0.16 4.80 1.37
S -1.40 -3.17 -0.64
C 0.37 -3.44 -0.47
H -1.19 0.30 -0.40
H 2.40 0.70 1.75
C 0.06 2.69 1.65

**CSCOC(=O)NCN(C)C, C6H14N2O2S**

Vibrational wavenumbers, cm⁻¹: 21, 30, 53, 86, 97, 106, 164, 217, 245, 257, 267, 276, 333, 360, 404, 449, 487, 501, 634, 682, 710, 768, 790, 846, 873, 937, 983, 984, 1038, 1069, 1074, 1079, 1124, 1132, 1191, 1234, 1257, 1303, 1326, 1352, 1371, 1385, 1410, 1444, 1453, 1466, 1473, 1484, 1486, 1487, 1500, 1514, 1528, 1551, 1788, 2953, 2961, 3058, 3072, 3077, 3081, 3093, 3121, 3136, 3145, 3148, 3166, 3168, 3658
Zero-point energy: 132.8 kcal/mol
Entropy at 298.15 K (vibrations below 60 cm^-1 counted as 60): 485.5 J/(mol K)
Rotational constants (GHz): 1.676, 0.492, 0.451

25
C6H14N2O2S
H 2.34 -3.53 0.02
O -0.81 -0.88 1.88
H 1.23 -2.23 -0.48
H -0.79 -2.47 3.10
C -1.36 1.53 -0.73
C 1.35 -3.10 0.15
C -1.04 -0.50 0.60
H -1.10 -2.87 1.38
C -0.51 -2.27 2.07
C 0.82 1.05 -1.63
N -1.22 0.84 0.54
H -1.08 1.35 1.39
N -0.15 2.08 -1.30
S 1.22 -2.68 1.90
H 0.60 -3.85 -0.11
H 1.24 0.56 -0.74
H 0.35 0.29 -2.25
H -2.06 2.35 -0.58
H 1.64 1.50 -2.18
H 0.83 2.72 0.48
H 1.26 3.57 -1.00
C 0.44 3.11 -0.47
H -1.79 0.82 -1.43
H -0.31 3.88 -0.25
O -1.10 -1.27 -0.34

**CSCOC(=O)NCNC(C)=O, C6H12N2O3S**

Vibrational wavenumbers, cm⁻¹: 37, 47, 55, 67, 73, 90, 110, 156, 178, 197, 237, 327, 347, 380, 420, 489, 529, 579, 611, 625, 664, 708, 720, 767, 801, 840, 872, 932, 979, 1001, 1032, 1045, 1060, 1097, 1102, 1166, 1268, 1294, 1318, 1338, 1366, 1376, 1407, 1438, 1464, 1470, 1473, 1478, 1486, 1494, 1497, 1548, 1749, 1808, 3053, 3054, 3096, 3121, 3134, 3145, 3155, 3155, 3168, 3179, 3604, 3626
Zero-point energy: 121.7 kcal/mol
Entropy at 298.15 K (vibrations below 60 cm^-1 counted as 60): 503.0 J/(mol K)
Rotational constants (GHz): 1.031, 0.646, 0.492

24
C6H12N2O3S
C -2.84 0.14 -0.12
H -0.40 -2.99 0.78
C 0.08 -2.03 0.89
H 0.59 -1.98 1.85
H -0.72 -0.12 1.30
H -0.45 2.93 -1.21
O 2.29 -0.40 -1.36
C -1.91 -1.04 -0.09
H 1.17 2.38 -1.69
C 2.23 1.27 0.76
H -3.78 -0.14 0.35
H -3.04 0.39 -1.16
C 0.33 2.19 -1.03
H 2.87 1.41 -0.11
C 1.77 -0.77 -0.34
S 0.82 2.38 0.70
H -2.43 1.01 0.40
O 1.83 -0.10 0.84
H 2.76 1.49 1.67
N 1.05 -1.91 -0.18
N -0.94 -1.01 0.88
H 0.79 -2.34 -1.06
H -0.07 1.20 -1.23
O -2.02 -1.99 -0.84

**CSCOC(=O)NC[N+](=O)[O-], C4H8N2O4S**

Vibrational wavenumbers, cm⁻¹: 13, 41, 46, 76, 81, 133, 156, 171, 255, 305, 325, 339, 432, 538, 570, 577, 703, 720, 738, 796, 826, 894, 900, 951, 980, 1010, 1032, 1111, 1233, 1256, 1265, 1309, 1347, 1361, 1372, 1411, 1468, 1475, 1485, 1493, 1553, 1633, 1809, 3052, 3079, 3127, 3144, 3146, 3156, 3199, 3641
Zero-point energy: 88.3 kcal/mol
Entropy at 298.15 K (vibrations below 60 cm^-1 counted as 60): 469.2 J/(mol K)
Rotational constants (GHz): 2.318, 0.397, 0.368

19
C4H8N2O4S
O 1.16 2.37 0.54
N 0.22 0.19 1.76
C -0.48 -1.75 -1.12
H -3.08 -0.23 -3.25
C 1.30 0.86 2.36
S -2.03 -1.92 -1.97
C 0.49 -0.60 0.66
H -0.68 0.62 1.77
H -1.31 -0.07 -3.34
H 2.18 0.23 2.42
O 2.72 2.67 2.02
H -0.16 -2.73 -0.80
O -0.65 -0.90 0.03
H 0.28 -1.31 -1.77
H 1.04 1.26 3.33
H -2.19 0.48 -1.89
N 1.77 2.08 1.56
C -2.15 -0.26 -2.67
O 1.59 -0.99 0.35